Calculated forces (±0.009 eV/Å), one bond to hydrogen stretched or pressed. Atoms in the order of the SMILES, hydrogens last

| molecule | bond | relaxed length (Å) | length (Å) | force on H, away from its neighbour (eV/Å) | energy above the relaxed shape (eV) |
| --- | --- | --- | --- | --- | --- |
| CN(C)C[C@](N)(C#N)C(N)=O | C4–H18 | 1.09 | 1.31 | -3.95 | 0.52 |
| O=C[C@H](CBr)CC(=O)O | C3–H11 | 1.10 | 1.21 | -2.52 | 0.15 |